**Computed reaction energies (gas phase, 298.15 K, machine-learned potential, ±0.02 eV)**

reaction	type	ΔH (eV)	ΔG (eV)
NCCOC=O + chlorine (ClCl) -> NC(Cl)COC=O + hydrogen chloride (Cl)	chlorination of a saturated carbon	-1.467	-1.432
NCCOC=O + water (O) -> ethanolamine (NCCO) + formic acid (O=CO)	hydrolysis of the C(=O)-O bond	0.120	0.084
CN(CS)C(=O)CN + methane (C) -> CC(=O)N(C)CS + methylamine (CN)	exchange of groups with methane	0.194	0.121
CN(CS)C(=O)CN + chlorine (ClCl) -> CN(C(=O)CN)C(S)Cl + hydrogen chloride (Cl)	chlorination of a saturated carbon	-1.127	-1.120